**Conformers of O[C@H]([C@H]1CCN[C@@H]2[C@H]1COC[C@H]2Cl)[C@]12CCCC[C@H]1CC2, computed (gas phase, atoms numbered as in the SMILES, hydrogens last, ±0.004 eV)**

{"conformer": "1", "shape": "H22-O1-C2-C3 -16°; O1-C2-C3-C4 -44°; O1-C2-C14-C15 -177°; hydrogen bond O1-H···N6 1.85 Å", "relative_energy_ev": 0.000}
{"conformer": "2", "shape": "H22-O1-C2-C3 64°; O1-C2-C3-C4 46°; O1-C2-C14-C15 75°", "relative_energy_ev": 0.206}
{"conformer": "3", "shape": "H22-O1-C2-C3 -9°; O1-C2-C3-C4 -62°; O1-C2-C14-C15 -176°; hydrogen bond O1-H···N6 1.78 Å", "relative_energy_ev": 0.219}
{"conformer": "4", "shape": "H22-O1-C2-C3 -172°; O1-C2-C3-C4 -33°; O1-C2-C14-C15 66°", "relative_energy_ev": 0.257}
{"conformer": "5", "shape": "H22-O1-C2-C3 -169°; O1-C2-C3-C4 -72°; O1-C2-C14-C15 177°", "relative_energy_ev": 0.282}